## Conformers (computed, gas phase, atoms numbered as in the SMILES, hydrogens last, ±0.1 kcal/mol)

### CS(=O)(=O)COC(=S)CC=O

| conformer | shape | relative energy (kcal/mol) |
| --- | --- | --- |
| 1 | C1-S2-C5-O6 -65°; S2-C5-O6-C7 159°; C5-O6-C7-S8 6°; O6-C7-C9-C10 70°; C7-C9-C10-O11 -2° | 0.00 |
| 2 | C1-S2-C5-O6 75°; S2-C5-O6-C7 -102°; C5-O6-C7-S8 -4°; O6-C7-C9-C10 -67°; C7-C9-C10-O11 -132° | 1.22 |
| 3 | C1-S2-C5-O6 70°; S2-C5-O6-C7 -107°; C5-O6-C7-S8 5°; O6-C7-C9-C10 76°; C7-C9-C10-O11 0° | 1.22 |
| 4 | C1-S2-C5-O6 58°; S2-C5-O6-C7 179°; C5-O6-C7-S8 -1°; O6-C7-C9-C10 -90°; C7-C9-C10-O11 108° | 1.46 |
| 5 | C1-S2-C5-O6 -64°; S2-C5-O6-C7 -102°; C5-O6-C7-S8 -7°; O6-C7-C9-C10 108°; C7-C9-C10-O11 -132° | 1.80 |

### CS(=O)(=O)COC(=S)CCc1ccccc1

| conformer | shape | relative energy (kcal/mol) |
| --- | --- | --- |
| 1 | C1-S2-C5-O6 68°; S2-C5-O6-C7 -105°; C5-O6-C7-S8 -1°; O6-C7-C9-C10 -120°; C7-C9-C10-C11 55° | 0.00 |
| 2 | C1-S2-C5-O6 74°; S2-C5-O6-C7 -103°; C5-O6-C7-S8 2°; O6-C7-C9-C10 -57°; C7-C9-C10-C11 -59° | 0.13 |
| 3 | C1-S2-C5-O6 -60°; S2-C5-O6-C7 -180°; C5-O6-C7-S8 3°; O6-C7-C9-C10 101°; C7-C9-C10-C11 -59° | 0.19 |
| 4 | C1-S2-C5-O6 -60°; S2-C5-O6-C7 -169°; C5-O6-C7-S8 -6°; O6-C7-C9-C10 -56°; C7-C9-C10-C11 -54° | 1.36 |

### CS(=O)(=O)COC(=S)CF

| conformer | shape | relative energy (kcal/mol) |
| --- | --- | --- |
| 1 | C1-S2-C5-O6 56°; S2-C5-O6-C7 176°; C5-O6-C7-S8 -2°; O6-C7-C9-F10 -29° | 0.00 |
| 2 | C1-S2-C5-O6 64°; S2-C5-O6-C7 103°; C5-O6-C7-S8 7°; O6-C7-C9-F10 -19° | 0.12 |
| 3 | C1-S2-C5-O6 -59°; S2-C5-O6-C7 -101°; C5-O6-C7-S8 -9°; O6-C7-C9-F10 -27° | 0.17 |

### CS(=O)(=O)COC(=S)COc1ccccc1

| conformer | shape | relative energy (kcal/mol) |
| --- | --- | --- |
| 1 | C1-S2-C5-O6 -59°; S2-C5-O6-C7 -99°; C5-O6-C7-S8 -7°; O6-C7-C9-O10 -15°; C7-C9-O10-C11 -70° | 0.00 |
| 2 | C1-S2-C5-O6 60°; S2-C5-O6-C7 -170°; C5-O6-C7-S8 -5°; O6-C7-C9-O10 -17°; C7-C9-O10-C11 -66° | 0.67 |
| 3 | C1-S2-C5-O6 -58°; S2-C5-O6-C7 -174°; C5-O6-C7-S8 -3°; O6-C7-C9-O10 -36°; C7-C9-O10-C11 -69° | 3.71 |

### CS(=O)(=O)COC(=S)Cc1cccs1

| conformer | shape | relative energy (kcal/mol) |
| --- | --- | --- |
| 1 | C1-S2-C5-O6 65°; S2-C5-O6-C7 -104°; C5-O6-C7-S8 -10°; O6-C7-C9-C10 -78°; C7-C9-C10-C11 81° | 0.00 |
| 2 | C1-S2-C5-O6 60°; S2-C5-O6-C7 -107°; C5-O6-C7-S8 -7°; O6-C7-C9-C10 -77°; C7-C9-C10-C11 -86° | 0.63 |
| 3 | C1-S2-C5-O6 -71°; S2-C5-O6-C7 106°; C5-O6-C7-S8 -4°; O6-C7-C9-C10 -77°; C7-C9-C10-C11 -92° | 2.29 |

### C[S@](=O)CC(=S)OCBr

| conformer | shape | relative energy (kcal/mol) |
| --- | --- | --- |
| 1 | C1-S2-C4-C5 -59°; S2-C4-C5-S6 113°; C4-C5-O7-C8 174°; C5-O7-C8-Br9 -82° | 0.00 |
| 2 | C1-S2-C4-C5 69°; S2-C4-C5-S6 -95°; C4-C5-O7-C8 -175°; C5-O7-C8-Br9 -85° | 0.25 |
| 3 | C1-S2-C4-C5 49°; S2-C4-C5-S6 -104°; C4-C5-O7-C8 -174°; C5-O7-C8-Br9 81° | 0.66 |
| 4 | C1-S2-C4-C5 -73°; S2-C4-C5-S6 104°; C4-C5-O7-C8 -179°; C5-O7-C8-Br9 83° | 0.73 |
| 5 | C1-S2-C4-C5 175°; S2-C4-C5-S6 78°; C4-C5-O7-C8 175°; C5-O7-C8-Br9 85° | 1.12 |